**Electron affinities of radicals (calculated, gas phase, 298.15 K, machine-learned potential, ±0.5 kcal/mol)**

radical: anion, electron affinity (kcal/mol)
CP(CBr)C1C[N]C1: CP(CBr)C1C[N-]C1, 23.2
[NH]Cc1cccc(S)c1: [NH-]Cc1cccc(S)c1, 26.7
COC(=O)[C](O)C(C)O: COC(=O)[C-](O)C(C)O, 34.0
CC#C[C]1CNC1=O: CC#C[C-]1CNC1=O, 40.9
CC#CC=C[CH]C=O: CC#CC=C[CH-]C=O, 46.4
[CH2]C(=O)S: [CH2-]C(=O)S, 51.1
COOCCCC[S]: COOCCCC[S-], 51.3
[NH]c1coc([N+](=O)[O-])n1: [NH-]c1coc([N+](=O)[O-])n1, 54.4
NCc1cccc([S])c1: NCc1cccc([S-])c1, 56.2
COC(=O)C(O)C(C)[O]: COC(=O)C(O)C(C)[O-], 64.4
CC(=O)[S]: CC(=O)[S-], 65.2
CC[N]C(=O)OCOC: CC[N-]C(=O)OCOC, 65.4
COC(=O)C([O])C(C)O: COC(=O)C([O-])C(C)O, 66.2
CC#CC1C[N]C1=O: CC#CC1C[N-]C1=O, 67.2
C#Cc1ccc([O])nn1: C#Cc1ccc([O-])nn1, 76.0
[C]#Cc1ccc(O)nn1: [C-]#Cc1ccc(O)nn1, 81.6